A distorted molecule: computed forces (eV/Å, ±0.009) and positions (Å); atoms in the order of the SMILES, hydrogens last

## NC(=O)CC(=O)OCB(O)O

Energy above the relaxed shape: 0.149 eV

N1: force (0.016, -0.016, -0.007); at (-1.271, 2.540, -0.625)
C2: force (-0.029, 0.004, -0.022); at (-1.565, 1.581, -1.529)
O3: force (0.031, 0.006, 0.028); at (-2.632, 1.493, -2.104)
C4: force (0.009, -0.040, 0.013); at (-0.433, 0.612, -1.861)
C5: force (-0.027, 0.036, -0.024); at (0.418, 0.188, -0.694)
O6: force (-0.008, -0.014, -0.012); at (0.922, 0.943, 0.107)
O7: force (-0.005, 0.064, 0.002); at (0.565, -1.137, -0.643)
C8: force (-0.633, 3.358, 0.877); at (1.427, -1.607, 0.426)
B9: force (-0.031, 0.077, -0.020); at (0.738, -1.509, 1.849)
O10: force (0.029, -0.006, 0.027); at (1.539, -1.641, 2.933)
O11: force (-0.022, -0.002, -0.018); at (-0.603, -1.362, 2.012)
H12: force (-0.013, 0.001, -0.001); at (-0.417, 2.489, -0.096)
H13: force (-0.009, 0.009, 0.006); at (-2.004, 3.171, -0.361)
H14: force (0.001, 0.000, -0.004); at (0.227, 1.118, -2.568)
H15: force (0.004, 0.025, 0.008); at (-0.868, -0.251, -2.355)
H16: force (-0.030, 0.060, 0.026); at (2.363, -1.053, 0.406)
H17: force (0.707, -3.557, -0.908); at (1.618, -2.560, 0.186)
H18: force (-0.007, -0.003, 0.007); at (1.046, -1.614, 3.756)
H19: force (0.015, -0.002, 0.025); at (-1.085, -1.312, 1.185)

Bond to hydrogen, length, relaxed length, force on H away from its neighbour:
N1–H12 1.006 1.006 -0.012
N1–H13 1.003 1.003 0.014
C4–H14 1.092 1.092 0.003
C4–H15 1.085 1.085 -0.025
C8–H16 1.088 1.088 0.004
C8–H17 1.001 1.088 3.738
O10–H18 0.960 0.960 0.010
O11–H19 0.959 0.959 -0.029